**Computed conformers (isolated molecules, atoms numbered as in the SMILES, hydrogens last, from a machine-learned potential, ±0.4 kJ/mol)**

**CS(=O)(=O)[C@H]1C[C@@H]1/C=C\CC(=O)O**

conformer: shape | energy above the lowest (kJ/mol)
1: C1-S2-C5-C6 89°; C6-C7-C8-C9 -133°; C8-C9-C10-C11 99°; C9-C10-C11-O12 -26°; C10-C11-O13-H25 175° | 0.0
2: C1-S2-C5-C6 85°; C6-C7-C8-C9 178°; C8-C9-C10-C11 32°; C9-C10-C11-O12 -120°; C10-C11-O13-H25 -167°; hydrogen bond O13-H···O4 1.94 Å | 1.4
3: C1-S2-C5-C6 -47°; C6-C7-C8-C9 180°; C8-C9-C10-C11 33°; C9-C10-C11-O12 -116°; C10-C11-O13-H25 -165°; hydrogen bond O13-H···O3 1.87 Å | 3.6
4: C1-S2-C5-C6 87°; C6-C7-C8-C9 -153°; C8-C9-C10-C11 -97°; C9-C10-C11-O12 -106°; C10-C11-O13-H25 -179° | 9.3
5: C1-S2-C5-C6 85°; C6-C7-C8-C9 -145°; C8-C9-C10-C11 -129°; C9-C10-C11-O12 -2°; C10-C11-O13-H25 180° | 9.3

**O=C(Nc1ccc2ccccc2c1)NC1CCSCC1**

1: O1-C2-N3-C4 179°; C2-N3-C4-C5 140°; O1-C2-N14-C15 11°; C2-N14-C15-C16 -162°; N14 on C15 equatorial | 0.0
2: O1-C2-N3-C4 0°; C2-N3-C4-C5 -171°; O1-C2-N14-C15 -11°; C2-N14-C15-C16 162°; N14 on C15 equatorial | 0.8
3: O1-C2-N3-C4 172°; C2-N3-C4-C5 64°; O1-C2-N14-C15 6°; C2-N14-C15-C16 -157°; N14 on C15 equatorial | 2.4
4: O1-C2-N3-C4 -2°; C2-N3-C4-C5 17°; O1-C2-N14-C15 -11°; C2-N14-C15-C16 -74°; N14 on C15 equatorial | 2.7
5: O1-C2-N3-C4 1°; C2-N3-C4-C5 -178°; O1-C2-N14-C15 -155°; C2-N14-C15-C16 -173°; N14 on C15 equatorial | 8.3

**NC[C@H]1C[C@H]1Oc1ccccc1**

1: H13-N1-C2-C3 73°; N1-C2-C3-C4 -161°; C4-C5-O6-C7 158°; C5-O6-C7-C8 -2° | 0.0
2: H13-N1-C2-C3 68°; N1-C2-C3-C4 -149°; C4-C5-O6-C7 -80°; C5-O6-C7-C8 -179° | 1.6
3: H13-N1-C2-C3 180°; N1-C2-C3-C4 83°; C4-C5-O6-C7 152°; C5-O6-C7-C8 -3° | 4.5
4: H13-N1-C2-C3 -180°; N1-C2-C3-C4 87°; C4-C5-O6-C7 -82°; C5-O6-C7-C8 2° | 6.5
5: H13-N1-C2-C3 63°; N1-C2-C3-C4 74°; C4-C5-O6-C7 153°; C5-O6-C7-C8 -4° | 7.6

**NC[C@H]1C[C@@H]1Oc1ccccc1**

1: H13-N1-C2-C3 -180°; N1-C2-C3-C4 -152°; C4-C5-O6-C7 -154°; C5-O6-C7-C8 5° | 0.0
2: H13-N1-C2-C3 -63°; N1-C2-C3-C4 -152°; C4-C5-O6-C7 82°; C5-O6-C7-C8 180° | 2.7
3: H13-N1-C2-C3 -55°; N1-C2-C3-C4 80°; C4-C5-O6-C7 -150°; C5-O6-C7-C8 -179° | 2.8
4: H13-N1-C2-C3 -60°; N1-C2-C3-C4 84°; C4-C5-O6-C7 -149°; C5-O6-C7-C8 180° | 3.5
5: H13-N1-C2-C3 -53°; N1-C2-C3-C4 80°; C4-C5-O6-C7 82°; C5-O6-C7-C8 179° | 3.6

**CC(C)c1cnc(Br)cn1**

1: C1-C2-C4-C5 118° | 0.0
2: C1-C2-C4-C5 -62° | 4.6

**NC(=O)c1noc(C/C=N/O)n1**

1: H13-N1-C2-O3 180°; N1-C2-C4-N5 -177°; O6-C7-C8-C9 -175°; C7-C8-C9-N10 -124°; C9-N10-O11-H18 -179° | 0.0
2: H13-N1-C2-O3 0°; N1-C2-C4-N5 -180°; O6-C7-C8-C9 -65°; C7-C8-C9-N10 -120°; C9-N10-O11-H18 -180° | 1.7
3: H13-N1-C2-O3 180°; N1-C2-C4-N5 -1°; O6-C7-C8-C9 97°; C7-C8-C9-N10 -120°; C9-N10-O11-H18 -180° | 2.1
4: H13-N1-C2-O3 -1°; N1-C2-C4-N5 180°; O6-C7-C8-C9 -95°; C7-C8-C9-N10 118°; C9-N10-O11-H18 179° | 2.2
5: H13-N1-C2-O3 0°; N1-C2-C4-N5 179°; O6-C7-C8-C9 -84°; C7-C8-C9-N10 0°; C9-N10-O11-H18 -179° | 2.4